Conformers (computed, isolated molecules, atoms numbered as in the SMILES, hydrogens last, from a machine-learned potential, ±0.004 eV)

C=C[C@@H](OC(C)=N)c1ccc([N+](=O)[O-])cc1

conformer	shape	relative energy (eV)
1	C1-C2-C3-O4 1°; C2-C3-O4-C5 -159°; C3-O4-C5-C6 -177°; C2-C3-C8-C9 122°; C10-C11-N12-O13 179°	0.000
2	C1-C2-C3-O4 -134°; C2-C3-O4-C5 -158°; C3-O4-C5-C6 -178°; C2-C3-C8-C9 -72°; C10-C11-N12-O13 179°	0.006
3	C1-C2-C3-O4 110°; C2-C3-O4-C5 66°; C3-O4-C5-C6 180°; C2-C3-C8-C9 21°; C10-C11-N12-O13 -1°	0.130
4	C1-C2-C3-O4 -130°; C2-C3-O4-C5 -163°; C3-O4-C5-C6 177°; C2-C3-C8-C9 -83°; C10-C11-N12-O13 -179°	0.140

C=C[C@@H](OC(C)=N)c1ccco1

conformer	shape	relative energy (eV)
1	C1-C2-C3-O4 123°; C2-C3-O4-C5 -155°; C3-O4-C5-C6 -178°; C2-C3-C8-C9 138°	0.000
2	C1-C2-C3-O4 -137°; C2-C3-O4-C5 -151°; C3-O4-C5-C6 -176°; C2-C3-C8-C9 124°	0.023
3	C1-C2-C3-O4 -114°; C2-C3-O4-C5 -81°; C3-O4-C5-C6 -179°; C2-C3-C8-C9 -99°	0.034
4	C1-C2-C3-O4 -133°; C2-C3-O4-C5 -164°; C3-O4-C5-C6 180°; C2-C3-C8-C9 -66°	0.122
5	C1-C2-C3-O4 103°; C2-C3-O4-C5 62°; C3-O4-C5-C6 177°; C2-C3-C8-C9 -28°	0.128

C=C[C@@H](OC(C)=N)c1cccs1

conformer	shape	relative energy (eV)
1	C1-C2-C3-O4 -1°; C2-C3-O4-C5 -152°; C3-O4-C5-C6 -177°; C2-C3-C8-C9 139°	0.000
2	C1-C2-C3-O4 -1°; C2-C3-O4-C5 -150°; C3-O4-C5-C6 -178°; C2-C3-C8-C9 -25°	0.012
3	C1-C2-C3-O4 124°; C2-C3-O4-C5 -157°; C3-O4-C5-C6 -175°; C2-C3-C8-C9 125°	0.032
4	C1-C2-C3-O4 -129°; C2-C3-O4-C5 -82°; C3-O4-C5-C6 180°; C2-C3-C8-C9 103°	0.035
5	C1-C2-C3-O4 116°; C2-C3-O4-C5 -87°; C3-O4-C5-C6 177°; C2-C3-C8-C9 -81°	0.074